Conformers of NC[C@H](CCCl)OC(F)(F)F (computed, gas phase, atoms numbered as in the SMILES, hydrogens last, from a machine-learned potential, ±0.1 kcal/mol)

| conformer | shape | energy above the lowest (kcal/mol) |
| --- | --- | --- |
| 1 | H12-N1-C2-C3 66°; N1-C2-C3-C4 51°; C2-C3-C4-C5 53°; C3-C4-C5-Cl6 58°; C2-C3-O7-C8 -111° | 0.00 |
| 2 | H12-N1-C2-C3 68°; N1-C2-C3-C4 53°; C2-C3-C4-C5 52°; C3-C4-C5-Cl6 57°; C2-C3-O7-C8 -67° | 0.91 |
| 3 | H12-N1-C2-C3 -65°; N1-C2-C3-C4 59°; C2-C3-C4-C5 58°; C3-C4-C5-Cl6 59°; C2-C3-O7-C8 -127° | 1.63 |
| 4 | H12-N1-C2-C3 -58°; N1-C2-C3-C4 -175°; C2-C3-C4-C5 -62°; C3-C4-C5-Cl6 -177°; C2-C3-O7-C8 -134° | 1.75 |
| 5 | H12-N1-C2-C3 177°; N1-C2-C3-C4 -66°; C2-C3-C4-C5 71°; C3-C4-C5-Cl6 59°; C2-C3-O7-C8 -121° | 2.07 |